Geometry, computed (isolated molecules, Å, at the energy minimum):

24
C7H12N4O
H -1.385 -1.705 1.837
H -1.648 -2.511 -0.452
C 1.702 0.725 0.245
N -1.891 -0.848 1.648
C -0.224 -0.187 -0.037
H 5.203 1.095 -0.819
C -2.482 0.813 -0.000
N 1.819 -0.109 -0.822
C 2.749 1.552 0.806
H -3.248 -1.762 -0.415
H 2.668 -0.241 -1.341
H -2.384 1.133 -1.038
H -2.117 1.616 0.639
H 2.464 2.149 1.661
H 0.429 -1.408 -1.801
N 0.475 0.699 0.739
C -2.197 -1.586 -0.635
H -2.100 -1.331 -1.691
C -1.680 -0.461 0.247
N 3.971 1.688 0.446
O 4.278 0.887 -0.670
H -3.532 0.632 0.224
C 0.599 -0.698 -1.013
H -1.469 -0.142 2.241

Structure: CC(C)(N)c1c[nH]c(/C=N\O)n1

37
C13H16N2O4S2
S -5.195 1.608 1.254
C 3.254 -1.576 0.442
C 1.318 0.866 0.611
C 2.001 -2.417 0.385
H 0.002 -3.838 -0.301
H -6.510 3.521 0.975
H -6.099 2.819 -0.612
H 4.644 0.819 0.029
H 2.383 1.678 -1.146
S -3.104 -0.407 0.501
H -2.210 1.338 -2.500
C -2.210 -0.171 -0.955
H 3.998 -0.428 2.187
H 1.690 -1.730 -1.502
N 1.361 -2.393 -0.817
C 0.091 -3.000 -0.981
C -3.963 1.055 0.158
O 3.449 -0.738 -0.715
H -4.891 3.778 0.271
O -0.987 -2.114 -0.601
H -0.054 -3.291 -2.016
C 3.262 -0.365 1.393
H 2.072 0.909 2.637
O -0.505 -0.884 -2.428
C 3.629 0.439 0.123
H 2.840 2.397 0.404
N -3.617 1.671 -0.944
C -2.623 0.975 -1.572
H 0.564 1.609 0.865
H 4.099 -2.250 0.595
O 1.632 -3.064 1.346
H 0.846 0.134 -0.044
H 1.264 -0.608 2.253
C 2.539 1.469 -0.088
C -1.156 -1.068 -1.427
C -5.720 3.085 0.370
C 1.906 0.173 1.848

Structure: CSc1ncc(C(=O)OCNC(=O)[C@H]2O[C@H]3CCC[C@H]32)s1

27
C13H13N
H -2.133 3.111 -0.570
C -0.674 1.562 -0.810
C 0.028 -1.786 0.748
H 1.687 0.263 -1.406
C -2.601 0.189 -2.181
C 2.202 -0.783 0.912
H 1.291 2.432 -0.672
H -0.881 -1.962 0.189
H 1.479 -2.539 3.720
H 3.276 -1.149 2.733
C -0.459 0.289 -1.365
H -3.899 1.860 -1.820
H 0.892 -1.215 -1.944
C 1.036 -1.003 0.183
C 2.365 -1.333 2.181
H 2.989 -0.173 0.485
C 0.406 2.279 -0.053
H 0.717 1.708 0.822
C 1.356 -2.111 2.736
C 0.187 -2.336 2.015
C -1.929 2.131 -0.981
H -0.601 -2.942 2.439
C -2.914 1.440 -1.675
H -3.336 -0.386 -2.729
C 0.860 -0.418 -1.201
N -1.402 -0.381 -2.035
H 0.055 3.254 0.279

Structure: Cc1cccnc1Cc1ccccc1